**Proton affinities, computed (gas phase, 298.15 K, ±0.5 kcal/mol)**

N#Cc1c[nH]c(S)n1

| ion formed | atom | proton affinity (kcal/mol) |
| --- | --- | --- |
| [NH+]#Cc1c[nH]c(S)n1 | N | 196.3 |
| N#Cc1c[nH]c([SH2+])n1 | S | 169.7 |

N#Cc1nc(N)c[nH]1

| ion formed | atom | proton affinity (kcal/mol) |
| --- | --- | --- |
| N#Cc1[nH]cc(N)[nH+]1 | N | 213.3 |
| N#Cc1nc([NH3+])c[nH]1 | N | 202.2 |
| [NH+]#Cc1nc(N)c[nH]1 | N | 194.0 |

N#Cc1nc(S)c[nH]1

| ion formed | atom | proton affinity (kcal/mol) |
| --- | --- | --- |
| N#Cc1[nH]cc(S)[nH+]1 | N | 209.5 |
| [NH+]#Cc1nc(S)c[nH]1 | N | 188.1 |
| N#Cc1nc([SH2+])c[nH]1 | S | 182.0 |

NCc1c[nH]c(N)n1

| ion formed | atom | proton affinity (kcal/mol) |
| --- | --- | --- |
| NCc1c[nH]c(N)[nH+]1 | N | 237.5 |
| Nc1nc(C[NH3+])c[nH]1 | N | 231.6 |
| NCc1c[nH]c([NH3+])n1 | N | 201.4 |